Heats of reaction, calculated (gas phase, 298.15 K, machine-learned potential, ±0.03 eV)

| reaction | type | ΔH (eV) |
| --- | --- | --- |
| O=NOCOC(F)(F)F + O (water) -> OCOC(F)(F)F + O=NO | hydrolysis of the nitrite | 0.075 |
| O=NOCOC(F)(F)F + ClCl (chlorine) -> O=NOC(Cl)OC(F)(F)F + Cl (hydrogen chloride) | chlorination of a saturated carbon | -1.115 |